## Electron affinities of radicals, computed (gas phase, 298.15 K, ±0.4 kcal/mol)

{"radical": "Cc1ncc(C[NH])cn1", "anion": "Cc1ncc(C[NH-])cn1", "electron_affinity_kcal_per_mol": 31.6}
{"radical": "[O-][N+]#C[CH]Cl", "anion": "[O-][N+]#C[CH-]Cl", "electron_affinity_kcal_per_mol": 40.2}
{"radical": "[S]CCCC1CC1", "anion": "[S-]CCCC1CC1", "electron_affinity_kcal_per_mol": 48.1}
{"radical": "[O]CCCCOC=O", "anion": "O=COCCCC[O-]", "electron_affinity_kcal_per_mol": 52.6}
{"radical": "CSc1nccc([NH])n1", "anion": "CSc1nccc([NH-])n1", "electron_affinity_kcal_per_mol": 64.7}
{"radical": "C#C[N]C(N)=S", "anion": "C#C[N-]C(N)=S", "electron_affinity_kcal_per_mol": 70.6}
{"radical": "C#CNC([NH])=S", "anion": "C#CNC([NH-])=S", "electron_affinity_kcal_per_mol": 71.6}
{"radical": "[C]#CNC(N)=S", "anion": "[C-]#CNC(N)=S", "electron_affinity_kcal_per_mol": 75.2}